Isomers, calculated (isolated molecules, 298.15 K)

**C17H26F3NO2S (±0.3 kcal/mol)**

isomer	relative enthalpy (kcal/mol)
C=CC[C@H]1CSC[C@@H](OC(F)(F)F)[C@H]1[C@@H](CCC1CC1)NC(C)=O	3.3
C=CC[C@H]1CSC[C@H](OC(F)(F)F)[C@@H]1[C@@H](CCC1CC1)NC(C)=O	1.6
C=CC[C@H]1CSC[C@@H](OC(F)(F)F)[C@H]1[C@H](CCC1CC1)NC(C)=O	1.0
C=CC[C@H]1CSC[C@H](OC(F)(F)F)[C@@H]1[C@H](CCC1CC1)NC(C)=O	0.0

**C14H17FN6OS (±0.3 kcal/mol)**

isomer	relative enthalpy (kcal/mol)
CN(/C(=N\O)c1cncc(Nc2nsnc2F)c1)C1CCCC1	1.2
CN(/C(=N/O)c1cncc(Nc2nsnc2F)c1)C1CCCC1	0.0

**C7H15N3OS (±0.2 kcal/mol)**

isomer	relative enthalpy (kcal/mol)
CC(=O)N[C@H]1CC[C@@H](NN)CS1	0.8
CC(=O)N[C@H]1CC[C@H](NN)CS1	0.0

**C7H11NO3 (±0.2 kcal/mol)**

isomer	relative enthalpy (kcal/mol)
COCC(=O)/C=C/NC(C)=O	6.1
COCC(=O)/C=C\NC(C)=O	0.0

**C15H18N2O (±0.8 kcal/mol)**

isomer	relative enthalpy (kcal/mol)
C#Cc1cncc(/C=C/[C@H]2CC[C@@H](CCO)C2)n1	73.4
C=C[C@H](OC/C=C/N(C)C)c1ccc(C#N)cc1	62.3
C=C[C@H](OC/C=C/c1ccc(C#N)cc1)N(C)C	62.0
CO/C(CC1CCC1)=N/Cc1ccc(C#N)cc1	47.2
NC[C@H](Cc1ccc(N)cc1)Oc1ccccc1	16.4
c1cc2c(OCC3CCCCC3)cncc2cn1	16.0
O[C@H](c1ccc2cncnc2c1)C1CCCCC1	3.9
Nc1ccc(C[C@](N)(O)Cc2ccccc2)cc1	0.0

**C13H13N3O2S (±0.3 kcal/mol)**

isomer	relative enthalpy (kcal/mol)
COc1[nH]cnc1/C(S)=C\CC(=O)c1ccccn1	2.0
COc1[nH]cnc1/C(S)=C/CC(=O)c1ccccn1	0.0